Computed isomers of C15H25N3O2 (isolated molecules, 298.15 K, from a machine-learned potential, ±0.3 kcal/mol)

isomer: ΔH relative to the lowest isomer listed (kcal/mol)
N[C@@H]1CC[C@@H](C(=O)C2CCC2)[C@@H]1C(=O)N[C@@H]1CCCN1: 3.0
N[C@@H]1CC[C@@H](C(=O)C2CCC2)[C@@H]1C(=O)N[C@H]1CCCN1: 2.5
N[C@@H]1CC[C@@H](C(=O)C2CCC2)[C@H]1C(=O)N[C@H]1CCCN1: 0.9
N[C@@H]1CC[C@@H](C(=O)C2CCC2)[C@H]1C(=O)N[C@@H]1CCCN1: 0.0